Calculated effects of one substituent (isolated molecules, 298.15 K, machine-learned potential, ±2 kJ/mol)

Bond dissociation enthalpy

substituent: molecule, product, bond dissociation enthalpy (kJ/mol)
- trimethylsilyl: C[Si](C)(C)CC(=O)NCC#N, C[Si](C)(C)CC(=O)[N]CC#N + [H], 453
- benzyl: N#CCNC(=O)CCc1ccccc1, N#CC[N]C(=O)CCc1ccccc1 + [H], 454
- H: CC(=O)NCC#N, CC(=O)[N]CC#N + [H], 454
- ethyl: CCCC(=O)NCC#N, CCCC(=O)[N]CC#N + [H], 454
- tert-butyl: CC(C)(C)CC(=O)NCC#N, CC(C)(C)CC(=O)[N]CC#N + [H], 456
- methylthio: CSCC(=O)NCC#N, CSCC(=O)[N]CC#N + [H], 458
- hydroxymethyl: N#CCNC(=O)CCO, N#CC[N]C(=O)CCO + [H], 458
- trifluoromethyl: N#CCNC(=O)CC(F)(F)F, N#CC[N]C(=O)CC(F)(F)F + [H], 460
- amino: N#CCNC(=O)CN, N#CC[N]C(=O)CN + [H], 464
- chloro: N#CCNC(=O)CCl, N#CC[N]C(=O)CCl + [H], 466
- cyano: N#CCNC(=O)CC#N, N#CC[N]C(=O)CC#N + [H], 467
- carbamoyl: N#CCNC(=O)CC(N)=O, N#CC[N]C(=O)CC(N)=O + [H], 468

- aminomethyl: CC(=O)NCC(=O)c1cccc(CN)c1, CC(=O)NCC(=O)c1[c]ccc(CN)c1 + [H], 470
- carboxy: CC(=O)NCC(=O)c1cccc(C(=O)O)c1, CC(=O)NCC(=O)c1[c]ccc(C(=O)O)c1 + [H], 471
- ethyl: CCc1cccc(C(=O)CNC(C)=O)c1, CCc1cc[c]c(C(=O)CNC(C)=O)c1 + [H], 471
- methyl: CC(=O)NCC(=O)c1cccc(C)c1, CC(=O)NCC(=O)c1[c]ccc(C)c1 + [H], 471
- cyclopropyl: CC(=O)NCC(=O)c1cccc(C2CC2)c1, CC(=O)NCC(=O)c1[c]ccc(C2CC2)c1 + [H], 471
- bromo: CC(=O)NCC(=O)c1cccc(Br)c1, CC(=O)NCC(=O)c1[c]ccc(Br)c1 + [H], 472
- methylthio: CSc1cccc(C(=O)CNC(C)=O)c1, CSc1cc[c]c(C(=O)CNC(C)=O)c1 + [H], 473
- mercapto: CC(=O)NCC(=O)c1cccc(S)c1, CC(=O)NCC(=O)c1[c]ccc(S)c1 + [H], 473
- nitro: CC(=O)NCC(=O)c1cccc([N+](=O)[O-])c1, CC(=O)NCC(=O)c1[c]ccc([N+](=O)[O-])c1 + [H], 473
- acetamido: CC(=O)NCC(=O)c1cccc(NC(C)=O)c1, CC(=O)NCC(=O)c1[c]ccc(NC(C)=O)c1 + [H], 473
- amino: CC(=O)NCC(=O)c1cccc(N)c1, CC(=O)NCC(=O)c1[c]ccc(N)c1 + [H], 474
- dimethylamino: CC(=O)NCC(=O)c1cccc(N(C)C)c1, CC(=O)NCC(=O)c1[c]ccc(N(C)C)c1 + [H], 474

Deprotonation enthalpy

substituent: molecule, product, deprotonation enthalpy (kJ/mol)
- nitro: Nc1cccc(OC[N+](=O)[O-])c1, Nc1cccc(O[CH-][N+](=O)[O-])c1, 1466
- formyl: Nc1cccc(OCC=O)c1, Nc1cccc(O[CH-]C=O)c1, 1483
- acetyl: CC(=O)COc1cccc(N)c1, CC(=O)[CH-]Oc1cccc(N)c1, 1500
- carboxy: Nc1cccc(OCC(=O)O)c1, Nc1cccc(O[CH-]C(=O)O)c1, 1508
- methylsulfonyl: CS(=O)(=O)COc1cccc(N)c1, CS(=O)(=O)[CH-]Oc1cccc(N)c1, 1508
- methoxycarbonyl: COC(=O)COc1cccc(N)c1, COC(=O)[CH-]Oc1cccc(N)c1, 1522
- cyano: N#CCOc1cccc(N)c1, N#C[CH-]Oc1cccc(N)c1, 1524
- carbamoyl: NC(=O)COc1cccc(N)c1, NC(=O)[CH-]Oc1cccc(N)c1, 1546